Conformers, computed (gas phase, atoms numbered as in the SMILES, hydrogens last, ±0.4 kJ/mol)

COCCOCOCc1ccncc1:

| conformer | shape | ΔE (kJ/mol) |
| --- | --- | --- |
| 1 | C1-O2-C3-C4 -177°; O2-C3-C4-O5 -57°; C3-C4-O5-C6 -75°; C4-O5-C6-O7 74°; O5-C6-O7-C8 62° | 0.00 |
| 2 | C1-O2-C3-C4 -176°; O2-C3-C4-O5 73°; C3-C4-O5-C6 -150°; C4-O5-C6-O7 66°; O5-C6-O7-C8 65° | 0.35 |
| 3 | C1-O2-C3-C4 180°; O2-C3-C4-O5 179°; C3-C4-O5-C6 176°; C4-O5-C6-O7 66°; O5-C6-O7-C8 66° | 4.61 |
| 4 | C1-O2-C3-C4 -176°; O2-C3-C4-O5 -169°; C3-C4-O5-C6 -90°; C4-O5-C6-O7 71°; O5-C6-O7-C8 66° | 7.21 |
| 5 | C1-O2-C3-C4 -178°; O2-C3-C4-O5 173°; C3-C4-O5-C6 85°; C4-O5-C6-O7 -81°; O5-C6-O7-C8 -71° | 8.28 |

COCOCC(N)=O:

| conformer | shape | ΔE (kJ/mol) |
| --- | --- | --- |
| 1 | C1-O2-C3-O4 -66°; O2-C3-O4-C5 -66°; C3-O4-C5-C6 177°; O4-C5-C6-N7 -4°; C5-C6-N7-H16 178° | 0.00 |
| 2 | C1-O2-C3-O4 -67°; O2-C3-O4-C5 -68°; C3-O4-C5-C6 -89°; O4-C5-C6-N7 -10°; C5-C6-N7-H16 -10° | 2.44 |
| 3 | C1-O2-C3-O4 180°; O2-C3-O4-C5 -75°; C3-O4-C5-C6 102°; O4-C5-C6-N7 -7°; C5-C6-N7-H16 -173°; hydrogen bond N7-H···O2 2.24 Å | 10.23 |
| 4 | C1-O2-C3-O4 -70°; O2-C3-O4-C5 175°; C3-O4-C5-C6 176°; O4-C5-C6-N7 -6°; C5-C6-N7-H16 -1° | 10.32 |
| 5 | C1-O2-C3-O4 177°; O2-C3-O4-C5 -69°; C3-O4-C5-C6 179°; O4-C5-C6-N7 -5°; C5-C6-N7-H16 0° | 10.80 |

17
COCOCC(N)=O conformer 1, 0.00 kJ/mol
C 1.91 -1.30 -0.87
O 0.90 -0.74 -1.70
C 0.62 0.58 -1.37
O 0.04 0.73 -0.10
C -1.25 0.16 -0.02
C -1.80 0.27 1.39
N -0.96 0.81 2.30
O -2.92 -0.13 1.64
H 1.59 -1.36 0.17
H 2.82 -0.70 -0.93
H 2.10 -2.30 -1.25
H -0.06 0.94 -2.15
H 1.53 1.18 -1.34
H -1.22 -0.90 -0.29
H -1.94 0.67 -0.69
H -1.29 0.93 3.23
H -0.07 1.16 2.01

17
COCOCC(N)=O conformer 2, 2.44 kJ/mol
C 0.11 2.02 1.86
O 0.87 0.91 1.42
C 0.83 0.74 0.05
O -0.45 0.38 -0.43
C -0.83 -0.92 -0.02
C -0.41 -2.01 -0.99
N 0.08 -1.56 -2.18
O -0.52 -3.18 -0.70
H 0.48 2.94 1.39
H 0.25 2.09 2.94
H -0.94 1.90 1.63
H 1.07 1.67 -0.47
H 1.56 -0.04 -0.19
H -0.44 -1.17 0.96
H -1.92 -0.94 0.03
H 0.00 -0.59 -2.41
H 0.26 -2.24 -2.90

17
COCOCC(N)=O conformer 3, 10.23 kJ/mol
C -2.46 -0.50 -0.06
O -1.08 -0.44 0.20
C -0.32 -0.94 -0.88
O 1.02 -0.85 -0.58
C 1.57 0.46 -0.65
C 1.77 1.15 0.69
N 1.28 0.52 1.78
O 2.38 2.21 0.72
H -2.79 -1.54 -0.20
H -2.72 0.07 -0.95
H -2.97 -0.08 0.80
H -0.57 -0.37 -1.78
H -0.54 -2.00 -1.03
H 0.94 1.11 -1.26
H 2.55 0.38 -1.11
H 1.32 1.02 2.65
H 0.61 -0.22 1.66

17
COCOCC(N)=O conformer 4, 10.32 kJ/mol
C 2.25 1.45 -0.38
O 1.40 1.68 0.73
C 0.76 0.54 1.15
O -0.20 0.15 0.19
C -0.82 -1.07 0.52
C -1.91 -1.41 -0.47
N -2.19 -0.45 -1.37
O -2.48 -2.48 -0.41
H 2.98 0.67 -0.16
H 2.77 2.39 -0.57
H 1.68 1.17 -1.26
H 1.47 -0.29 1.29
H 0.27 0.77 2.10
H -0.10 -1.90 0.51
H -1.27 -1.03 1.52
H -1.69 0.42 -1.35
H -2.92 -0.61 -2.03